Effects of one substituent (computed, isolated molecules, 298.15 K, from a machine-learned potential, ±0.5 kcal/mol)

**Bond dissociation enthalpy**

substituent: molecule, product, bond dissociation enthalpy (kcal/mol)
tert-butyl: CC(C)(C)c1c[nH]c2cc(CO)ccc12, CC(C)(C)c1c[nH]c2[c]c(CO)ccc12 + [H], 113.4
methyl: Cc1c[nH]c2cc(CO)ccc12, Cc1c[nH]c2[c]c(CO)ccc12 + [H], 113.8
hydroxy: OCc1ccc2c(O)c[nH]c2c1, OCc1[c]c2[nH]cc(O)c2cc1 + [H], 114.0
mercapto: OCc1ccc2c(S)c[nH]c2c1, OCc1[c]c2[nH]cc(S)c2cc1 + [H], 114.0
methoxy: COc1c[nH]c2cc(CO)ccc12, COc1c[nH]c2[c]c(CO)ccc12 + [H], 114.1
bromo: OCc1ccc2c(Br)c[nH]c2c1, OCc1[c]c2[nH]cc(Br)c2cc1 + [H], 114.1
chloro: OCc1ccc2c(Cl)c[nH]c2c1, OCc1[c]c2[nH]cc(Cl)c2cc1 + [H], 114.2
benzyl: OCc1ccc2c(Cc3ccccc3)c[nH]c2c1, OCc1[c]c2[nH]cc(Cc3ccccc3)c2cc1 + [H], 114.2
fluoro: OCc1ccc2c(F)c[nH]c2c1, OCc1[c]c2[nH]cc(F)c2cc1 + [H], 114.2
carboxy: O=C(O)c1c[nH]c2cc(CO)ccc12, O=C(O)c1c[nH]c2[c]c(CO)ccc12 + [H], 114.2
acetoxy: CC(=O)Oc1c[nH]c2cc(CO)ccc12, CC(=O)Oc1c[nH]c2[c]c(CO)ccc12 + [H], 114.6
nitro: O=[N+]([O-])c1c[nH]c2cc(CO)ccc12, O=[N+]([O-])c1c[nH]c2[c]c(CO)ccc12 + [H], 115.0

**Hydrolysis of the C(=O)-O bond with O**

substituent: molecule, product, reaction enthalpy (kcal/mol)
bromo: C[Si](C)(C)CC(=O)OCBr, C[Si](C)(C)CC(=O)O + OCBr, 2.2
acetyl: CC(=O)COC(=O)C[Si](C)(C)C, CC(=O)CO + C[Si](C)(C)CC(=O)O, 2.6
aminomethyl: C[Si](C)(C)CC(=O)OCCN, C[Si](C)(C)CC(=O)O + NCCO, 3.4
mercapto: C[Si](C)(C)CC(=O)OCS, C[Si](C)(C)CC(=O)O + OCS, 4.1
dihydroxyboryl: C[Si](C)(C)CC(=O)OCB(O)O, C[Si](C)(C)CC(=O)O + OCB(O)O, 4.5
H: COC(=O)C[Si](C)(C)C, CO + C[Si](C)(C)CC(=O)O, 4.9

**Proton affinity**

substituent: molecule, product, proton affinity (kcal/mol)
trifluoromethyl: FC(F)(F)c1cccc(OCBr)c1, FC(F)(F)c1cccc([OH+]CBr)c1, 173.6
methylsulfonyl: CS(=O)(=O)c1cccc(OCBr)c1, CS(=O)(=O)c1cccc([OH+]CBr)c1, 173.7
fluoro: Fc1cccc(OCBr)c1, Fc1cccc([OH+]CBr)c1, 175.9
bromo: BrCOc1cccc(Br)c1, BrC[OH+]c1cccc(Br)c1, 176.4
ethynyl: C#Cc1cccc(OCBr)c1, C#Cc1cccc([OH+]CBr)c1, 178.6
methoxycarbonyl: COC(=O)c1cccc(OCBr)c1, COC(=O)c1cccc([OH+]CBr)c1, 179.2
hydroxy: Oc1cccc(OCBr)c1, Oc1cccc([OH+]CBr)c1, 180.7
methylthio: CSc1cccc(OCBr)c1, CSc1cccc([OH+]CBr)c1, 181.6
phenyl: BrCOc1cccc(-c2ccccc2)c1, BrC[OH+]c1cccc(-c2ccccc2)c1, 181.9
methoxy: COc1cccc(OCBr)c1, COc1cccc([OH+]CBr)c1, 182.4
isopropyl: CC(C)c1cccc(OCBr)c1, CC(C)c1cccc([OH+]CBr)c1, 182.5
amino: Nc1cccc(OCBr)c1, Nc1cccc([OH+]CBr)c1, 184.0